Enthalpies of isomers, calculated (isolated molecules, 298.15 K):

C9H14O4 (±0.6 kcal/mol):

| isomer | relative enthalpy (kcal/mol) |
| --- | --- |
| CC(=O)CC[C@@H](OC(C)=O)[C@H]1CO1 | 13.7 |
| COC(=O)[C@@H]1C[C@H](OC)CCC1=O | 0.0 |
| OCC[C@@H](O)[C@H](O)Cc1ccco1 | 15.0 |

C9H18OSi (±0.2 kcal/mol):

| isomer | relative enthalpy (kcal/mol) |
| --- | --- |
| C[Si](C)(C)/C=C/[C@@H](O)C1CC1 | 0.0 |
| C[Si](C)(C)/C=C\[C@@H](O)C1CC1 | 1.4 |

C10H13N (±0.2 kcal/mol):

| isomer | relative enthalpy (kcal/mol) |
| --- | --- |
| Cc1ccc([C@@H]2N[C@@H]2C)cc1 | 2.2 |
| Cc1ccc([C@@H]2N[C@H]2C)cc1 | 0.0 |